Reaction enthalpies from bond strengths (computed, gas phase, 298.15 K, bond dissociation enthalpies in kJ/mol, from a machine-learned potential, ±2 kJ/mol)

CCC1CCCC1OC + hydrogen peroxide, OO → CCC1CCCC1O + methyl hydroperoxide, COO; broken C-O in CCC1CCCC1OC 352.1, O-O in hydrogen peroxide, OO 209.5; formed C-O in CCC1CCCC1O 389.3, O-O in methyl hydroperoxide, COO 184.3; ΔH 561.6 - 573.6 = -12.0 kJ/mol